**Reaction thermochemistry, calculated (gas phase, 298.15 K, ±0.7 kcal/mol)**

| reaction | heat of reaction (kcal/mol) | Gibbs energy of reaction (kcal/mol) |
| --- | --- | --- |
| CC(=O)OCC(O)CN(C)C + O (water) -> CC(=O)O (acetic acid) + CN(C)CC(O)CO | 1.3 | 0.3 |
| CCC(N)C(=O)NCc1ccccc1 + C (methane) -> CC (ethane) + CC(N)C(=O)NCc1ccccc1 | 2.8 | 1.6 |
| O=C1CCC1[N+](=O)[O-] + NO (hydroxylamine) -> O=[N+]([O-])C1CCC1=NO + O (water) | -9.6 | -8.2 |
| N#CC(N)CCCO + ClCl (chlorine) -> N#CC(N)CC(Cl)CO + Cl (hydrogen chloride) | -30.5 | -30.0 |
| CN(C)c1cc(C(=O)O)cc(CO)n1 + ClCl (chlorine) -> CN(C)c1nc(CO)cc(C(=O)O)c1Cl + Cl (hydrogen chloride) | -19.1 | -17.9 |
| FC(F)(F)c1csc(Br)n1 + ClCl (chlorine) -> FC(F)(F)c1nc(Br)sc1Cl + Cl (hydrogen chloride) | -21.0 | -20.5 |
| CCCCN[N+](=O)[O-] + ClCl (chlorine) -> CCCC(Cl)N[N+](=O)[O-] + Cl (hydrogen chloride) | -30.8 | -30.1 |
| c1noc2c1OCNC2 + ClCl (chlorine) -> ClC1NCOc2cnoc21 + Cl (hydrogen chloride) | -29.5 | -29.1 |